# Computed bond dissociation enthalpies (isolated molecules, 298.15 K, from a machine-learned potential, ±2 kJ/mol)

## CN(C)CC(=N)OCN

bond: radicals formed | bond dissociation enthalpy (kJ/mol)
C-N: C[N]C + [CH2]C(=N)OCN | 312
C-N: [CH3] + C[N]CC(=N)OCN | 328
C-O: CN(C)CC(=N)[O] + [CH2]N | 346
C-C: [CH2]N(C)C + N=[C]OCN | 360
C-H: CN(C)[CH]C(=N)OCN + [H] | 366
C-N: [CH2]OC(=N)CN(C)C + [NH2] | 385
C-H: [CH2]N(C)CC(=N)OCN + [H] | 392
C-H: CN(C)CC(=N)O[CH]N + [H] | 413
C-O: CN(C)C[C]=N + NC[O] | 418
N-H: CN(C)CC(=[N])OCN + [H] | 419
N-H: CN(C)CC(=N)OC[NH] + [H] | 437

## C=CN1CCCO1

C-N: [CH]=C + C1C[N]OC1 | 327
C-H: C=CN1[CH]CCO1 + [H] | 386
C-H: C=CN1CC[CH]O1 + [H] | 396
C-H: C=CN1C[CH]CO1 + [H] | 416
C-H: C=[C]N1CCCO1 + [H] | 450
C-H: [CH]=CN1CCCO1 + [H] | 472

## C#Cc1cc(Br)ccn1

C-Br: C#Cc1c[c]ccn1 + [Br] | 339
C-H: C#Cc1cc(Br)c[c]n1 + [H] | 450
C-H: C#Cc1cc(Br)[c]cn1 + [H] | 481
C-H: C#Cc1[c]c(Br)ccn1 + [H] | 482
C-C: [C]#C + Brc1c[c]ncc1 | 556
C-H: [C]#Cc1cc(Br)ccn1 + [H] | 560

## CC(=O)OCBCl

C-O: CC([O])=O + [CH2]BCl | 326
C-H: CC(=O)O[CH]BCl + [H] | 354
C-C: [CH3] + O=[C]OCBCl | 394
C-O: C[C]=O + [O]CBCl | 409
C-H: [CH2]C(=O)OCBCl + [H] | 412
C-B: [CH2]OC(C)=O + [BH]Cl | 417
B-H: CC(=O)OC[B]Cl + [H] | 439
B-Cl: [BH]COC(C)=O + [Cl] | 522

## COC(=O)c1cccc(NC(C)=O)n1

C-O: [CH3] + CC(=O)Nc1cccc(C([O])=O)n1 | 365
C-N: COC(=O)c1cccc([NH])n1 + C[C]=O | 369
C-C: COC(=O)c1cccc(N[C]=O)n1 + [CH3] | 372
C-H: [CH2]C(=O)Nc1cccc(C(=O)OC)n1 + [H] | 410
C-H: [CH2]OC(=O)c1cccc(NC(C)=O)n1 + [H] | 415
C-O: C[O] + CC(=O)Nc1cccc([C]=O)n1 | 421
C-C: CO[C]=O + CC(=O)Nc1ccc[c]n1 | 422
N-H: COC(=O)c1cccc([N]C(C)=O)n1 + [H] | 442
C-N: COC(=O)c1ccc[c]n1 + CC([NH])=O | 465
C-H: COC(=O)c1c[c]cc(NC(C)=O)n1 + [H] | 472
C-H: COC(=O)c1cc[c]c(NC(C)=O)n1 + [H] | 478
C-H: COC(=O)c1[c]ccc(NC(C)=O)n1 + [H] | 484